# Tautomeric equilibria (computed, gas phase, 298.15 K, ±3 kJ/mol)

tautomer A: tautomer B, ΔH (A to B) (kJ/mol), ΔG (A to B) (kJ/mol)
O=S(=O)(Nc1cccnn1)C1CCCC1: O=S(=O)(N=c1cccn[nH]1)C1CCCC1, -4, -3